## Vibrations, calculated (isolated molecules, harmonic)

### CC(=O)CC(=O)CC(=O)c1ccco1, C10H10O4

Harmonic vibrations (cm^-1): 10, 46, 54, 63, 89, 116, 156, 172, 194, 236, 296, 331, 386, 442, 458, 502, 526, 559, 606, 619, 668, 770, 773, 792, 851, 854, 887, 898, 906, 925, 947, 1000, 1028, 1036, 1055, 1113, 1181, 1188, 1196, 1214, 1260, 1269, 1279, 1359, 1376, 1400, 1422, 1425, 1428, 1475, 1485, 1513, 1617, 1728, 1765, 1771, 3043, 3056, 3057, 3110, 3116, 3117, 3165, 3265, 3277, 3291
Zero-point energy: 480 kJ/mol
Entropy at 298.15 K (vibrations below 60 cm^-1 counted as 60): 493.4 J/(mol K)
Rotational constants (GHz): 1.236, 0.420, 0.362

### CC(=O)CC(=O)CC(=O)c1cccs1, C10H10O3S

Harmonic vibrations (cm^-1): 12, 38, 48, 62, 90, 112, 157, 158, 196, 236, 262, 318, 380, 434, 448, 454, 491, 530, 566, 595, 635, 671, 735, 752, 769, 795, 851, 855, 879, 892, 929, 947, 972, 1002, 1049, 1079, 1102, 1181, 1197, 1213, 1243, 1265, 1278, 1359, 1369, 1392, 1401, 1428, 1429, 1458, 1474, 1485, 1562, 1714, 1765, 1770, 3042, 3055, 3056, 3110, 3115, 3115, 3166, 3218, 3231, 3251
Zero-point energy: 472 kJ/mol
Entropy at 298.15 K (vibrations below 60 cm^-1 counted as 60): 502.0 J/(mol K)
Rotational constants (GHz): 1.117, 0.364, 0.320